# Bond lengths and angles, computed (isolated molecules, atoms numbered as in the SMILES, hydrogens last)

## CO[C@@]1(Cc2ccncn2)[C@@H](/C=N\O)CC[C@@H]2CCNC[C@@H]21

bond,length (Å)
C1-O2,1.418
O2-C3,1.436
C3-C4,1.533
C4-C5,1.505
C5:C6,1.393
C6:C7,1.387
C7:N8,1.334
N8:C9,1.333
C9:N10,1.331
C3-C11,1.563
C11-C12,1.502
C12=N13,1.277
N13-O14,1.410
C11-C15,1.532
C15-C16,1.532
C16-C17,1.541
C17-C18,1.530
C18-C19,1.526
C19-N20,1.458
N20-C21,1.459
C21-C22,1.539
C22-C3,1.551
N10:C5,1.341
C22-C17,1.533

angle,value (degrees)
C1-O2-C3,116.0
O2-C3-C4,111.5
O2-C3-C11,109.4
O2-C3-C22,103.7
C4-C3-C11,107.3
C4-C3-C22,112.4
C11-C3-C22,112.5
C3-C4-C5,118.7
C4-C5-C6,124.6
C4-C5-N10,114.9
C6-C5-N10,120.5
C5-C6-C7,117.2
C6-C7-N8,122.9
C7-N8-C9,115.0

## CO[C@@]1(Cc2ccncn2)[C@@H]2CNCC[C@@H]2CC[C@@H]1/C=N\O

bond,length (Å)
C1-O2,1.415
O2-C3,1.428
C3-C4,1.545
C4-C5,1.500
C5:C6,1.393
C6:C7,1.385
C7:N8,1.335
N8:C9,1.332
C9:N10,1.332
C3-C11,1.541
C11-C12,1.535
C12-N13,1.460
N13-C14,1.460
C14-C15,1.525
C15-C16,1.529
C16-C17,1.527
C17-C18,1.525
C18-C19,1.535
C19-C20,1.500
C20=N21,1.278
N21-O22,1.405
C19-C3,1.553
N10:C5,1.340
C16-C11,1.539

angle,value (degrees)
C1-O2-C3,117.9
O2-C3-C4,110.0
O2-C3-C11,102.2
O2-C3-C19,108.9
C4-C3-C11,112.5
C4-C3-C19,110.2
C11-C3-C19,112.6
C3-C4-C5,113.7
C4-C5-C6,123.0
C4-C5-N10,116.8
C6-C5-N10,120.2
C5-C6-C7,117.7
C6-C7-N8,122.6
C7-N8-C9,115.0

## CO[C@@]1(Cc2ccncn2)[C@H](/C=N/O)CC[C@@H]2CCNC[C@H]21

bond,length (Å)
C1-O2,1.413
O2-C3,1.430
C3-C4,1.557
C4-C5,1.505
C5:C6,1.395
C6:C7,1.382
C7:N8,1.337
N8:C9,1.329
C9:N10,1.335
C3-C11,1.542
C11-C12,1.499
C12=N13,1.272
N13-O14,1.408
C11-C15,1.536
C15-C16,1.522
C16-C17,1.522
C17-C18,1.525
C18-C19,1.524
C19-N20,1.459
N20-C21,1.460
C21-C22,1.534
C22-C3,1.543
N10:C5,1.338
C22-C17,1.534

angle,value (degrees)
C1-O2-C3,118.5
O2-C3-C4,110.9
O2-C3-C11,109.2
O2-C3-C22,102.9
C4-C3-C11,113.4
C4-C3-C22,109.3
C11-C3-C22,110.6
C3-C4-C5,119.9
C4-C5-C6,120.3
C4-C5-N10,119.5
C6-C5-N10,120.1
C5-C6-C7,117.8
C6-C7-N8,122.5
C7-N8-C9,115.1